# Vibrations of c1ccc(Cn2cncn2)cc1, C9H9N3 (computed, isolated molecules, harmonic)

Frequencies (harmonic, cm-1): 15, 46, 74, 183, 266, 312, 360, 409, 470, 582, 627, 663, 691, 707, 728, 798, 831, 861, 863, 903, 928, 962, 970, 993, 1011, 1019, 1037, 1051, 1104, 1168, 1173, 1184, 1202, 1228, 1242, 1307, 1326, 1351, 1363, 1384, 1397, 1474, 1489, 1494, 1535, 1552, 1636, 1656, 3075, 3131, 3171, 3184, 3192, 3201, 3210, 3262, 3272
Zero-point energy: 106.2 kcal/mol
Entropy at 298.15 K (vibrations below 60 cm^-1 counted as 60): 405.5 J/(mol K)
Rotational constants (GHz): 2.422, 0.557, 0.516